## Bond strengths (calculated, gas phase, 298.15 K, some bonds left out, ±0.6 kcal/mol)

### COc1nc(C=NO)nc(S(N)(=O)=O)c1COC1CCCC1

{"bond": "C-O", "radicals_formed": "methyl radical, [CH3] + NS(=O)(=O)c1nc(C=NO)nc([O])c1COC1CCCC1", "bond_dissociation_enthalpy_kcal_per_mol": 80.9}
{"bond": "C-O", "radicals_formed": "methoxy radical, C[O] + NS(=O)(=O)c1nc(C=NO)n[c]c1COC1CCCC1", "bond_dissociation_enthalpy_kcal_per_mol": 104.8}
{"bond": "C-C", "radicals_formed": "COc1n[c]nc(S(N)(=O)=O)c1COC1CCCC1 + [CH]=NO", "bond_dissociation_enthalpy_kcal_per_mol": 108.0}
{"bond": "N-O", "radicals_formed": "COc1nc(C=[N])nc(S(N)(=O)=O)c1COC1CCCC1 + hydroxyl radical, [OH]", "bond_dissociation_enthalpy_kcal_per_mol": 63.6}
{"bond": "C-S", "radicals_formed": "COc1nc(C=NO)n[c]c1COC1CCCC1 + N[S](=O)=O", "bond_dissociation_enthalpy_kcal_per_mol": 78.3}
{"bond": "N-S", "radicals_formed": "COc1nc(C=NO)nc([S](=O)=O)c1COC1CCCC1 + amino radical, [NH2]", "bond_dissociation_enthalpy_kcal_per_mol": 79.4}
{"bond": "C-C", "radicals_formed": "COc1[c]c(S(N)(=O)=O)nc(C=NO)n1 + [CH2]OC1CCCC1", "bond_dissociation_enthalpy_kcal_per_mol": 104.7}
{"bond": "C-O", "radicals_formed": "[CH2]c1c(OC)nc(C=NO)nc1S(N)(=O)=O + [O]C1CCCC1", "bond_dissociation_enthalpy_kcal_per_mol": 69.8}
{"bond": "C-O", "radicals_formed": "COc1nc(C=NO)nc(S(N)(=O)=O)c1C[O] + [CH]1CCCC1", "bond_dissociation_enthalpy_kcal_per_mol": 85.8}
{"bond": "C-H", "radicals_formed": "[CH2]Oc1nc(C=NO)nc(S(N)(=O)=O)c1COC1CCCC1 + hydrogen atom, [H]", "bond_dissociation_enthalpy_kcal_per_mol": 100.8}
{"bond": "C-H", "radicals_formed": "COc1nc([C]=NO)nc(S(N)(=O)=O)c1COC1CCCC1 + hydrogen atom, [H]", "bond_dissociation_enthalpy_kcal_per_mol": 105.7}
{"bond": "O-H", "radicals_formed": "COc1nc(C=N[O])nc(S(N)(=O)=O)c1COC1CCCC1 + hydrogen atom, [H]", "bond_dissociation_enthalpy_kcal_per_mol": 82.8}
{"bond": "N-H", "radicals_formed": "COc1nc(C=NO)nc(S([NH])(=O)=O)c1COC1CCCC1 + hydrogen atom, [H]", "bond_dissociation_enthalpy_kcal_per_mol": 107.8}
{"bond": "C-H", "radicals_formed": "COc1nc(C=NO)nc(S(N)(=O)=O)c1[CH]OC1CCCC1 + hydrogen atom, [H]", "bond_dissociation_enthalpy_kcal_per_mol": 79.9}
{"bond": "C-H", "radicals_formed": "COc1nc(C=NO)nc(S(N)(=O)=O)c1CO[C]1CCCC1 + hydrogen atom, [H]", "bond_dissociation_enthalpy_kcal_per_mol": 94.4}
{"bond": "C-H", "radicals_formed": "COc1nc(C=NO)nc(S(N)(=O)=O)c1COC1[CH]CCC1 + hydrogen atom, [H]", "bond_dissociation_enthalpy_kcal_per_mol": 98.2}
{"bond": "C-H", "radicals_formed": "COc1nc(C=NO)nc(S(N)(=O)=O)c1COC1C[CH]CC1 + hydrogen atom, [H]", "bond_dissociation_enthalpy_kcal_per_mol": 96.9}

### COc1nc(CN)n[nH]1

{"bond": "C-O", "radicals_formed": "methyl radical, [CH3] + NCc1n[nH]c([O])n1", "bond_dissociation_enthalpy_kcal_per_mol": 63.2}
{"bond": "C-O", "radicals_formed": "methoxy radical, C[O] + NCc1n[c][nH]n1", "bond_dissociation_enthalpy_kcal_per_mol": 111.3}
{"bond": "C-C", "radicals_formed": "COc1n[c]n[nH]1 + [CH2]N", "bond_dissociation_enthalpy_kcal_per_mol": 104.0}
{"bond": "C-N", "radicals_formed": "[CH2]c1n[nH]c(OC)n1 + amino radical, [NH2]", "bond_dissociation_enthalpy_kcal_per_mol": 75.8}
{"bond": "C-H", "radicals_formed": "[CH2]Oc1nc(CN)n[nH]1 + hydrogen atom, [H]", "bond_dissociation_enthalpy_kcal_per_mol": 99.8}
{"bond": "C-H", "radicals_formed": "COc1nc([CH]N)n[nH]1 + hydrogen atom, [H]", "bond_dissociation_enthalpy_kcal_per_mol": 81.5}
{"bond": "N-H", "radicals_formed": "COc1nc(C[NH])n[nH]1 + hydrogen atom, [H]", "bond_dissociation_enthalpy_kcal_per_mol": 100.7}
{"bond": "N-H", "radicals_formed": "COC1=NC(CN)=N[N]1 + hydrogen atom, [H]", "bond_dissociation_enthalpy_kcal_per_mol": 97.7}

### COc1nc(CSC2CCCCCCC2S)cs1

{"bond": "C-O", "radicals_formed": "methyl radical, [CH3] + [O]c1nc(CSC2CCCCCCC2S)cs1", "bond_dissociation_enthalpy_kcal_per_mol": 56.2}
{"bond": "C-O", "radicals_formed": "methoxy radical, C[O] + SC1CCCCCCC1SCc1cs[c]n1", "bond_dissociation_enthalpy_kcal_per_mol": 103.7}
{"bond": "C-C", "radicals_formed": "COc1n[c]cs1 + [CH2]SC1CCCCCCC1S", "bond_dissociation_enthalpy_kcal_per_mol": 100.6}
{"bond": "C-S", "radicals_formed": "[CH2]c1csc(OC)n1 + [S]C1CCCCCCC1S", "bond_dissociation_enthalpy_kcal_per_mol": 61.7}
{"bond": "C-S", "radicals_formed": "COc1nc(C[S])cs1 + SC1[CH]CCCCCC1", "bond_dissociation_enthalpy_kcal_per_mol": 71.4}
{"bond": "C-S", "radicals_formed": "COc1nc(CSC2[CH]CCCCCC2)cs1 + sulfanyl radical, [SH]", "bond_dissociation_enthalpy_kcal_per_mol": 69.6}
{"bond": "C-H", "radicals_formed": "[CH2]Oc1nc(CSC2CCCCCCC2S)cs1 + hydrogen atom, [H]", "bond_dissociation_enthalpy_kcal_per_mol": 99.6}
{"bond": "C-H", "radicals_formed": "COc1nc([CH]SC2CCCCCCC2S)cs1 + hydrogen atom, [H]", "bond_dissociation_enthalpy_kcal_per_mol": 84.9}
{"bond": "C-H", "radicals_formed": "COc1nc(CS[C]2CCCCCCC2S)cs1 + hydrogen atom, [H]", "bond_dissociation_enthalpy_kcal_per_mol": 87.1}
{"bond": "C-H", "radicals_formed": "COc1nc(CSC2[CH]CCCCCC2S)cs1 + hydrogen atom, [H]", "bond_dissociation_enthalpy_kcal_per_mol": 92.7}
{"bond": "C-H", "radicals_formed": "COc1nc(CSC2C[CH]CCCCC2S)cs1 + hydrogen atom, [H]", "bond_dissociation_enthalpy_kcal_per_mol": 94.1}
{"bond": "C-H", "radicals_formed": "COc1nc(CSC2CC[CH]CCCC2S)cs1 + hydrogen atom, [H]", "bond_dissociation_enthalpy_kcal_per_mol": 95.0}
{"bond": "C-H", "radicals_formed": "COc1nc(CSC2CCC[CH]CCC2S)cs1 + hydrogen atom, [H]", "bond_dissociation_enthalpy_kcal_per_mol": 95.7}
{"bond": "C-H", "radicals_formed": "COc1nc(CSC2CCCC[CH]CC2S)cs1 + hydrogen atom, [H]", "bond_dissociation_enthalpy_kcal_per_mol": 95.6}
{"bond": "C-H", "radicals_formed": "COc1nc(CSC2CCCCC[CH]C2S)cs1 + hydrogen atom, [H]", "bond_dissociation_enthalpy_kcal_per_mol": 93.6}
{"bond": "C-H", "radicals_formed": "COc1nc(CSC2CCCCCC[C]2S)cs1 + hydrogen atom, [H]", "bond_dissociation_enthalpy_kcal_per_mol": 87.0}
{"bond": "S-H", "radicals_formed": "COc1nc(CSC2CCCCCCC2[S])cs1 + hydrogen atom, [H]", "bond_dissociation_enthalpy_kcal_per_mol": 86.6}
{"bond": "C-H", "radicals_formed": "COc1nc(CSC2CCCCCCC2S)[c]s1 + hydrogen atom, [H]", "bond_dissociation_enthalpy_kcal_per_mol": 118.7}

### COc1nc(N(C(=O)c2ncc(C=O)o2)C(C)(C)CC#N)c(O)[nH]1

{"bond": "C-O", "radicals_formed": "methyl radical, [CH3] + CC(C)(CC#N)N(C(=O)c1ncc(C=O)o1)c1nc([O])[nH]c1O", "bond_dissociation_enthalpy_kcal_per_mol": 49.9}
{"bond": "C-O", "radicals_formed": "methoxy radical, C[O] + CC(C)(CC#N)N(C(=O)c1ncc(C=O)o1)c1n[c][nH]c1O", "bond_dissociation_enthalpy_kcal_per_mol": 109.4}
{"bond": "C-N", "radicals_formed": "COc1n[c]c(O)[nH]1 + CC(C)(CC#N)[N]C(=O)c1ncc(C=O)o1", "bond_dissociation_enthalpy_kcal_per_mol": 118.5}
{"bond": "C-N", "radicals_formed": "COc1nc([N]C(C)(C)CC#N)c(O)[nH]1 + O=[C]c1ncc(C=O)o1", "bond_dissociation_enthalpy_kcal_per_mol": 76.7}
{"bond": "C-C", "radicals_formed": "COc1nc(N([C]=O)C(C)(C)CC#N)c(O)[nH]1 + O=Cc1cn[c]o1", "bond_dissociation_enthalpy_kcal_per_mol": 104.6}
{"bond": "C-C", "radicals_formed": "COc1nc(N(C(=O)c2nc[c]o2)C(C)(C)CC#N)c(O)[nH]1 + formyl radical, [CH]=O", "bond_dissociation_enthalpy_kcal_per_mol": 106.2}
{"bond": "C-C", "radicals_formed": "COc1nc(N([C](C)CC#N)C(=O)c2ncc(C=O)o2)c(O)[nH]1 + methyl radical, [CH3]", "bond_dissociation_enthalpy_kcal_per_mol": 87.1}
{"bond": "C-C", "radicals_formed": "COc1nc(N([C](C)C)C(=O)c2ncc(C=O)o2)c(O)[nH]1 + [CH2]C#N", "bond_dissociation_enthalpy_kcal_per_mol": 79.1}
{"bond": "C-C", "radicals_formed": "[CH2]C(C)(C)N(C(=O)c1ncc(C=O)o1)c1nc(OC)[nH]c1O + [C]#N", "bond_dissociation_enthalpy_kcal_per_mol": 123.3}
{"bond": "C-O", "radicals_formed": "COc1nc(N(C(=O)c2ncc(C=O)o2)C(C)(C)CC#N)[c][nH]1 + hydroxyl radical, [OH]", "bond_dissociation_enthalpy_kcal_per_mol": 122.9}
{"bond": "C-H", "radicals_formed": "[CH2]Oc1nc(N(C(=O)c2ncc(C=O)o2)C(C)(C)CC#N)c(O)[nH]1 + hydrogen atom, [H]", "bond_dissociation_enthalpy_kcal_per_mol": 99.6}
{"bond": "C-H", "radicals_formed": "COc1nc(N(C(=O)c2n[c]c(C=O)o2)C(C)(C)CC#N)c(O)[nH]1 + hydrogen atom, [H]", "bond_dissociation_enthalpy_kcal_per_mol": 119.8}
{"bond": "C-H", "radicals_formed": "COc1nc(N(C(=O)c2ncc([C]=O)o2)C(C)(C)CC#N)c(O)[nH]1 + hydrogen atom, [H]", "bond_dissociation_enthalpy_kcal_per_mol": 92.2}
{"bond": "C-H", "radicals_formed": "COc1nc(N(C(=O)c2ncc(C=O)o2)C(C)(C)[CH]C#N)c(O)[nH]1 + hydrogen atom, [H]", "bond_dissociation_enthalpy_kcal_per_mol": 94.5}
{"bond": "O-H", "radicals_formed": "COc1nc(N(C(=O)c2ncc(C=O)o2)C(C)(C)CC#N)c([O])[nH]1 + hydrogen atom, [H]", "bond_dissociation_enthalpy_kcal_per_mol": 70.3}
{"bond": "N-H", "radicals_formed": "COC1=NC(N(C(=O)c2ncc(C=O)o2)C(C)(C)CC#N)=C(O)[N]1 + hydrogen atom, [H]", "bond_dissociation_enthalpy_kcal_per_mol": 81.4}

### COc1nc(N)ns1

{"bond": "C-O", "radicals_formed": "methyl radical, [CH3] + Nc1nsc([O])n1", "bond_dissociation_enthalpy_kcal_per_mol": 57.7}
{"bond": "C-O", "radicals_formed": "methoxy radical, C[O] + Nc1n[c]sn1", "bond_dissociation_enthalpy_kcal_per_mol": 106.4}
{"bond": "C-N", "radicals_formed": "COc1n[c]ns1 + amino radical, [NH2]", "bond_dissociation_enthalpy_kcal_per_mol": 110.5}
{"bond": "C-H", "radicals_formed": "[CH2]Oc1nc(N)ns1 + hydrogen atom, [H]", "bond_dissociation_enthalpy_kcal_per_mol": 99.8}
{"bond": "N-H", "radicals_formed": "COc1nc([NH])ns1 + hydrogen atom, [H]", "bond_dissociation_enthalpy_kcal_per_mol": 95.7}

### COc1nc(O)cc(C)c1P(C)C

{"bond": "C-O", "radicals_formed": "methyl radical, [CH3] + Cc1cc(O)nc([O])c1P(C)C", "bond_dissociation_enthalpy_kcal_per_mol": 67.8}
{"bond": "C-O", "radicals_formed": "methoxy radical, C[O] + Cc1cc(O)n[c]c1P(C)C", "bond_dissociation_enthalpy_kcal_per_mol": 103.2}
{"bond": "C-O", "radicals_formed": "COc1n[c]cc(C)c1P(C)C + hydroxyl radical, [OH]", "bond_dissociation_enthalpy_kcal_per_mol": 115.0}
{"bond": "C-C", "radicals_formed": "COc1nc(O)c[c]c1P(C)C + methyl radical, [CH3]", "bond_dissociation_enthalpy_kcal_per_mol": 101.6}
{"bond": "C-P", "radicals_formed": "COc1[c]c(C)cc(O)n1 + C[P]C", "bond_dissociation_enthalpy_kcal_per_mol": 88.1}
{"bond": "C-P", "radicals_formed": "COc1nc(O)cc(C)c1[P]C + methyl radical, [CH3]", "bond_dissociation_enthalpy_kcal_per_mol": 71.4}
{"bond": "C-H", "radicals_formed": "[CH2]Oc1nc(O)cc(C)c1P(C)C + hydrogen atom, [H]", "bond_dissociation_enthalpy_kcal_per_mol": 98.5}
{"bond": "O-H", "radicals_formed": "COc1nc([O])cc(C)c1P(C)C + hydrogen atom, [H]", "bond_dissociation_enthalpy_kcal_per_mol": 91.8}
{"bond": "C-H", "radicals_formed": "COc1nc(O)[c]c(C)c1P(C)C + hydrogen atom, [H]", "bond_dissociation_enthalpy_kcal_per_mol": 115.8}
{"bond": "C-H", "radicals_formed": "[CH2]c1cc(O)nc(OC)c1P(C)C + hydrogen atom, [H]", "bond_dissociation_enthalpy_kcal_per_mol": 91.7}
{"bond": "C-H", "radicals_formed": "[CH2]P(C)c1c(C)cc(O)nc1OC + hydrogen atom, [H]", "bond_dissociation_enthalpy_kcal_per_mol": 97.4}

### COc1nc(S(N)(=O)=O)c(NN)cc1C(F)F

{"bond": "C-O", "radicals_formed": "methyl radical, [CH3] + NNc1cc(C(F)F)c([O])nc1S(N)(=O)=O", "bond_dissociation_enthalpy_kcal_per_mol": 60.9}
{"bond": "C-O", "radicals_formed": "methoxy radical, C[O] + NNc1cc(C(F)F)[c]nc1S(N)(=O)=O", "bond_dissociation_enthalpy_kcal_per_mol": 103.8}
{"bond": "C-S", "radicals_formed": "COc1n[c]c(NN)cc1C(F)F + N[S](=O)=O", "bond_dissociation_enthalpy_kcal_per_mol": 79.5}
{"bond": "N-S", "radicals_formed": "COc1nc([S](=O)=O)c(NN)cc1C(F)F + amino radical, [NH2]", "bond_dissociation_enthalpy_kcal_per_mol": 76.4}
{"bond": "C-N", "radicals_formed": "COc1nc(S(N)(=O)=O)[c]cc1C(F)F + [NH]N", "bond_dissociation_enthalpy_kcal_per_mol": 87.8}
{"bond": "N-N", "radicals_formed": "COc1nc(S(N)(=O)=O)c([NH])cc1C(F)F + amino radical, [NH2]", "bond_dissociation_enthalpy_kcal_per_mol": 56.5}
{"bond": "C-C", "radicals_formed": "COc1[c]cc(NN)c(S(N)(=O)=O)n1 + F[CH]F", "bond_dissociation_enthalpy_kcal_per_mol": 105.2}
{"bond": "C-F", "radicals_formed": "COc1nc(S(N)(=O)=O)c(NN)cc1[CH]F + fluorine atom, [F]", "bond_dissociation_enthalpy_kcal_per_mol": 105.2}
{"bond": "C-H", "radicals_formed": "[CH2]Oc1nc(S(N)(=O)=O)c(NN)cc1C(F)F + hydrogen atom, [H]", "bond_dissociation_enthalpy_kcal_per_mol": 98.7}
{"bond": "N-H", "radicals_formed": "COc1nc(S([NH])(=O)=O)c(NN)cc1C(F)F + hydrogen atom, [H]", "bond_dissociation_enthalpy_kcal_per_mol": 107.5}
{"bond": "N-H", "radicals_formed": "COc1nc(S(N)(=O)=O)c([N]N)cc1C(F)F + hydrogen atom, [H]", "bond_dissociation_enthalpy_kcal_per_mol": 80.2}
{"bond": "N-H", "radicals_formed": "COc1nc(S(N)(=O)=O)c(N[NH])cc1C(F)F + hydrogen atom, [H]", "bond_dissociation_enthalpy_kcal_per_mol": 79.6}
{"bond": "C-H", "radicals_formed": "COc1nc(S(N)(=O)=O)c(NN)[c]c1C(F)F + hydrogen atom, [H]", "bond_dissociation_enthalpy_kcal_per_mol": 114.5}
{"bond": "C-H", "radicals_formed": "COc1nc(S(N)(=O)=O)c(NN)cc1[C](F)F + hydrogen atom, [H]", "bond_dissociation_enthalpy_kcal_per_mol": 94.0}

### COc1nc(SC#Cc2ccccc2)cnc1NC(Cl)CO

{"bond": "C-O", "radicals_formed": "methyl radical, [CH3] + [O]c1nc(SC#Cc2ccccc2)cnc1NC(Cl)CO", "bond_dissociation_enthalpy_kcal_per_mol": 61.5}
{"bond": "C-O", "radicals_formed": "methoxy radical, C[O] + OCC(Cl)Nc1[c]nc(SC#Cc2ccccc2)cn1", "bond_dissociation_enthalpy_kcal_per_mol": 105.2}
{"bond": "C-S", "radicals_formed": "COc1n[c]cnc1NC(Cl)CO + [S]C#Cc1ccccc1", "bond_dissociation_enthalpy_kcal_per_mol": 71.9}
{"bond": "C-S", "radicals_formed": "COc1nc([S])cnc1NC(Cl)CO + [C]#Cc1ccccc1", "bond_dissociation_enthalpy_kcal_per_mol": 97.4}
{"bond": "C-C", "radicals_formed": "[C]#CSc1cnc(NC(Cl)CO)c(OC)n1 + phenyl radical, [c]1ccccc1", "bond_dissociation_enthalpy_kcal_per_mol": 127.3}
{"bond": "C-N", "radicals_formed": "COc1[c]ncc(SC#Cc2ccccc2)n1 + [NH]C(Cl)CO", "bond_dissociation_enthalpy_kcal_per_mol": 106.4}
{"bond": "C-N", "radicals_formed": "COc1nc(SC#Cc2ccccc2)cnc1[NH] + OC[CH]Cl", "bond_dissociation_enthalpy_kcal_per_mol": 80.9}
{"bond": "C-Cl", "radicals_formed": "COc1nc(SC#Cc2ccccc2)cnc1N[CH]CO + chlorine atom, [Cl]", "bond_dissociation_enthalpy_kcal_per_mol": 79.5}
{"bond": "C-C", "radicals_formed": "COc1nc(SC#Cc2ccccc2)cnc1N[CH]Cl + [CH2]O", "bond_dissociation_enthalpy_kcal_per_mol": 86.3}
{"bond": "C-O", "radicals_formed": "[CH2]C(Cl)Nc1ncc(SC#Cc2ccccc2)nc1OC + hydroxyl radical, [OH]", "bond_dissociation_enthalpy_kcal_per_mol": 96.7}
{"bond": "C-H", "radicals_formed": "[CH2]Oc1nc(SC#Cc2ccccc2)cnc1NC(Cl)CO + hydrogen atom, [H]", "bond_dissociation_enthalpy_kcal_per_mol": 99.3}
{"bond": "C-H", "radicals_formed": "COc1nc(SC#Cc2[c]cccc2)cnc1NC(Cl)CO + hydrogen atom, [H]", "bond_dissociation_enthalpy_kcal_per_mol": 113.9}
{"bond": "C-H", "radicals_formed": "COc1nc(SC#Cc2c[c]ccc2)cnc1NC(Cl)CO + hydrogen atom, [H]", "bond_dissociation_enthalpy_kcal_per_mol": 112.8}
{"bond": "C-H", "radicals_formed": "COc1nc(SC#Cc2cc[c]cc2)cnc1NC(Cl)CO + hydrogen atom, [H]", "bond_dissociation_enthalpy_kcal_per_mol": 113.0}
{"bond": "C-H", "radicals_formed": "COc1nc(SC#Cc2ccccc2)[c]nc1NC(Cl)CO + hydrogen atom, [H]", "bond_dissociation_enthalpy_kcal_per_mol": 111.2}
{"bond": "N-H", "radicals_formed": "COc1nc(SC#Cc2ccccc2)cnc1[N]C(Cl)CO + hydrogen atom, [H]", "bond_dissociation_enthalpy_kcal_per_mol": 96.8}
{"bond": "C-H", "radicals_formed": "COc1nc(SC#Cc2ccccc2)cnc1N[C](Cl)CO + hydrogen atom, [H]", "bond_dissociation_enthalpy_kcal_per_mol": 98.7}
{"bond": "C-H", "radicals_formed": "COc1nc(SC#Cc2ccccc2)cnc1NC(Cl)[CH]O + hydrogen atom, [H]", "bond_dissociation_enthalpy_kcal_per_mol": 97.7}
{"bond": "O-H", "radicals_formed": "COc1nc(SC#Cc2ccccc2)cnc1NC(Cl)C[O] + hydrogen atom, [H]", "bond_dissociation_enthalpy_kcal_per_mol": 108.0}